A distorted molecule, calculated forces (eV/Å, ±0.009) and positions (Å). Atoms in the order of the SMILES, hydrogens last

# CC(=O)NC/N=C\C1CCC1

Energy above the relaxed shape: 5.300 eV

Forces:
C1 -6.923 -1.905 -5.447
C2 8.029 -10.591 -8.294
O3 -4.869 8.418 5.826
N4 7.908 4.758 -5.784
C5 -11.992 -5.368 9.963
N6 -0.956 4.380 0.164
C7 -3.110 -0.630 -3.186
C8 2.837 -1.251 -0.692
C9 -0.327 1.405 0.162
C10 0.519 -5.803 -2.344
C11 -1.091 2.730 -3.103
H12 -1.241 2.191 1.637
H13 4.669 2.759 2.320
H14 2.027 -2.131 2.344
H15 0.537 0.148 -0.618
H16 1.028 0.808 0.046
H17 0.808 -0.456 -1.010
H18 2.506 -1.388 1.737
H19 0.351 0.233 0.886
H20 -0.386 -0.664 1.463
H21 -0.376 0.217 -0.137
H22 1.484 1.643 3.110
H23 -1.904 2.020 -0.888
H24 0.383 -0.786 1.242
H25 0.088 -0.738 0.601

Positions:
C1 3.381 -0.219 -1.690
C2 2.175 -0.320 -0.620
O3 1.749 0.544 -0.094
N4 1.899 -1.727 -0.459
C5 0.954 -1.947 0.269
N6 -0.432 -2.082 -0.401
C7 -1.178 -1.013 -0.168
C8 -1.270 0.227 0.724
C9 -2.539 0.586 1.402
C10 -2.230 2.170 1.176
C11 -1.243 1.591 0.097
H12 3.723 -1.213 -2.293
H13 4.179 0.172 -1.315
H14 2.831 0.560 -2.557
H15 2.138 -2.400 -1.150
H16 0.889 -2.988 0.706
H17 0.789 -1.265 1.153
H18 -2.212 -0.814 -0.915
H19 -0.438 0.171 1.395
H20 -2.592 0.302 2.407
H21 -3.391 0.226 0.844
H22 -1.657 2.544 1.902
H23 -3.108 2.617 0.930
H24 -1.755 1.685 -0.927
H25 -0.339 2.189 -0.105